Calculated positions (Å), relaxed positions (Å), forces (eV/Å, ±0.009) and work on the way back, half of force times distance (eV), a distorted molecule. Atoms in the order of the SMILES, hydrogens last

CC(C)/C(CN(C)C)=N\O

{"atoms": ["C", "C", "C", "C", "C", "N", "C", "C", "N", "O", "H", "H", "H", "H", "H", "H", "H", "H", "H", "H", "H", "H", "H", "H", "H", "H"],
 "positions": [[0.629, -1.624, 1.552], [1.407, -0.487, 0.807], [1.969, -0.976, -0.473], [0.603, 0.785, 0.674], [-0.907, 0.726, 0.552], [-1.299, -0.001, -0.646], [-2.729, -0.269, -0.585], [-0.978, 0.716, -1.861], [1.088, 1.968, 0.589], [2.512, 1.967, 0.694], [-0.229, -1.872, 0.987], [0.228, -1.252, 2.519], [1.253, -2.459, 1.728], [2.246, -0.219, 1.497], [2.527, -0.223, -0.956], [1.076, -1.228, -1.098], [2.549, -1.879, -0.357], [-1.299, 0.246, 1.407], [-1.272, 1.758, 0.494], [-3.062, -0.865, -1.445], [-2.944, -0.89, 0.296], [-3.335, 0.625, -0.529], [0.081, 0.893, -1.917], [-1.257, 0.092, -2.736], [-1.56, 1.676, -1.932], [2.76, 2.871, 0.678]],
 "relaxed_positions": [[0.614, -1.583, 1.571], [1.402, -0.485, 0.866], [1.937, -0.98, -0.48], [0.594, 0.774, 0.674], [-0.9, 0.728, 0.534], [-1.31, -0.024, -0.647], [-2.734, -0.297, -0.589], [-0.991, 0.707, -1.861], [1.097, 1.949, 0.592], [2.499, 1.932, 0.721], [-0.233, -1.902, 0.964], [0.244, -1.253, 2.542], [1.258, -2.446, 1.735], [2.257, -0.212, 1.486], [2.524, -0.208, -0.974], [1.11, -1.268, -1.129], [2.574, -1.851, -0.328], [-1.325, 0.23, 1.408], [-1.281, 1.76, 0.517], [-3.034, -0.858, -1.472], [-2.96, -0.894, 0.294], [-3.334, 0.626, -0.547], [0.075, 0.92, -1.902], [-1.257, 0.103, -2.726], [-1.532, 1.664, -1.922], [2.709, 2.866, 0.669]],
 "forces": [[-0.265, 2.475, 0.431], [0.462, -0.07, 3.009], [-1.805, -0.897, -1.124], [-0.261, -0.212, -0.375], [1.095, 0.942, -1.285], [-0.481, -0.567, 0.082], [0.152, -1.204, 0.125], [-0.955, 0.045, -0.505], [0.62, 0.198, 0.191], [-0.607, -1.629, -0.027], [-0.797, -0.665, -0.768], [0.476, -0.212, -0.382], [0.617, -0.863, 0.084], [-0.446, -0.098, -0.572], [0.762, 0.761, -0.629], [0.837, 0.056, 0.076], [0.264, -0.16, 0.147], [-0.575, -0.559, 0.866], [-0.092, 0.101, 0.28], [0.248, 0.294, 0.054], [0.073, 0.278, -0.124], [-0.256, 0.57, -0.004], [0.349, 0.32, -0.005], [0.107, 0.324, 0.523], [0.572, -0.46, 0.002], [-0.093, 1.233, -0.071]],
 "work": [[0.057], [0.088], [0.035], [0.002], [0.016], [0.009], [0.016], [0.006], [0.001], [0.032], [0.02], [0.0], [-0.004], [0.0], [0.01], [0.012], [0.003], [0.012], [0.004], [0.004], [-0.001], [0.0], [0.003], [0.004], [0.011], [0.0]]}

Sum of the work: 0.341 eV. Energy above the relaxed shape: 0.341 eV